**Computed effects of one substituent (isolated molecules, 298.15 K, ±0.5 kcal/mol)**

Bond dissociation enthalpy:

substituent	molecule	product	bond dissociation enthalpy (kcal/mol)
vinyl	C=CCOC(=O)NCC#N	[CH2]C=C + N#CCNC([O])=O	76.2
ethynyl	C#CCOC(=O)NCC#N	C#C[CH2] + N#CCNC([O])=O	76.4
isopropyl	CC(C)COC(=O)NCC#N	[CH2]C(C)C + N#CCNC([O])=O	92.6
benzyl	N#CCNC(=O)OCCc1ccccc1	N#CCNC([O])=O + [CH2]Cc1ccccc1	93.7
hydroxy	N#CCNC(=O)OCO	N#CCNC([O])=O + [CH2]O	95.6

Condensation of the acid with methylamine with CN:

substituent	molecule	product	reaction enthalpy (kcal/mol)
cyanomethyl	N#CCC(NBr)C(=O)O	CNC(=O)C(CC#N)NBr + O	-11.8
hydroxymethyl	O=C(O)C(CO)NBr	CNC(=O)C(CO)NBr + O	-10.7
4-cyanophenyl	N#Cc1ccc(C(NBr)C(=O)O)cc1	CNC(=O)C(NBr)c1ccc(C#N)cc1 + O	-10.0
4-fluorophenyl	O=C(O)C(NBr)c1ccc(F)cc1	CNC(=O)C(NBr)c1ccc(F)cc1 + O	-9.7
H	O=C(O)CNBr	CNC(=O)CNBr + O	-8.2

Deprotonation enthalpy:

substituent	molecule	product	deprotonation enthalpy (kcal/mol)
carboxymethyl	CN(C)NC(=O)NCC(=O)O	CN(C)[N-]C(=O)NCC(=O)O	340.3
ethynyl	C#CNC(=O)NN(C)C	C#CNC(=O)[N-]N(C)C	351.0
methylthio	CSNC(=O)NN(C)C	CSNC(=O)[N-]N(C)C	354.6
cyclopropyl	CN(C)NC(=O)NC1CC1	CN(C)[N-]C(=O)NC1CC1	359.8
H	CN(C)NC(N)=O	CN(C)[N-]C(N)=O	360.8